Bonds broken and formed (computed, gas phase, 298.15 K, bond dissociation enthalpies in kcal/mol, from a machine-learned potential, ±0.5 kcal/mol)

C#CC(N)CF + water (O) -> C#CC(N)CO + hydrogen fluoride (F)
Broken: C-F in C#CC(N)CF 113.4, O-H in water (O) 118.6
Formed: C-O in C#CC(N)CO 97.9, F-H in hydrogen fluoride (F) 136.3
ΔH = 232.0 - 234.2 = -2.2 kcal/mol

CC(C)(N)CO + water (O) -> hydroxylamine (NO) + CC(C)CO
Broken: N-C in CC(C)(N)CO 88.6, O-H in water (O) 118.6
Formed: N-O in hydroxylamine (NO) 63.6, C-H in CC(C)CO 97.1
ΔH = 207.2 - 160.7 = 46.5 kcal/mol

NCC1CC1B(O)O + hydrogen peroxide (OO) -> NCC1CC1(O)B(O)O + water (O)
Broken: C-H in NCC1CC1B(O)O 104.4, O-O in hydrogen peroxide (OO) 50.1
Formed: C-O in NCC1CC1(O)B(O)O 102.5, H-O in water (O) 118.6
ΔH = 154.5 - 221.1 = -66.6 kcal/mol

COC(C=O)CC(F)F + chlorine (ClCl) -> FC(F)CCl + COC(Cl)C=O
Broken: C-C in COC(C=O)CC(F)F 76.0, Cl-Cl in chlorine (ClCl) 57.8
Formed: C-Cl in FC(F)CCl 83.8, C-Cl in COC(Cl)C=O 69.4
ΔH = 133.8 - 153.2 = -19.4 kcal/mol